# Reaction enthalpies from bond strengths, computed (isolated molecules, 298.15 K, bond dissociation enthalpies in kJ/mol, ±3 kJ/mol)

COC(=O)c1cc(C(F)(F)F)on1 + ClCl (chlorine) → FC(F)(F)c1cc(Cl)no1 + COC(=O)Cl: ΔH -73.8 kJ/mol
  broken: C-C in COC(=O)c1cc(C(F)(F)F)on1 453.4, Cl-Cl in ClCl (chlorine) 242.0
  formed: C-Cl in FC(F)(F)c1cc(Cl)no1 409.5, C-Cl in COC(=O)Cl 359.7